## Conformers (computed, gas phase, atoms numbered as in the SMILES, hydrogens last, ±0.004 eV)

### O=C1N[C@@H](Oc2ccccc2)[C@@H]1CCl

{"conformer": "1", "shape": "N3-C4-O5-C6 -78°; C4-O5-C6-C7 -177°; C4-C12-C13-Cl14 -47°", "energy_above_the_lowest_ev": 0.000}
{"conformer": "2", "shape": "N3-C4-O5-C6 -180°; C4-O5-C6-C7 180°; C4-C12-C13-Cl14 -41°", "energy_above_the_lowest_ev": 0.017}
{"conformer": "3", "shape": "N3-C4-O5-C6 -76°; C4-O5-C6-C7 -70°; C4-C12-C13-Cl14 -47°", "energy_above_the_lowest_ev": 0.066}
{"conformer": "4", "shape": "N3-C4-O5-C6 -74°; C4-O5-C6-C7 121°; C4-C12-C13-Cl14 -47°", "energy_above_the_lowest_ev": 0.069}
{"conformer": "5", "shape": "N3-C4-O5-C6 66°; C4-O5-C6-C7 103°; C4-C12-C13-Cl14 72°", "energy_above_the_lowest_ev": 0.088}

### O=C1N[C@@H](Oc2ccccc2)[C@H]1OC(F)(F)F

{"conformer": "1", "shape": "N3-C4-O5-C6 -77°; C4-O5-C6-C7 -180°; C4-C12-O13-C14 -97°; C12-O13-C14-F15 53°", "energy_above_the_lowest_ev": 0.000}
{"conformer": "2", "shape": "N3-C4-O5-C6 -172°; C4-O5-C6-C7 -16°; C4-C12-O13-C14 -144°; C12-O13-C14-F15 -58°", "energy_above_the_lowest_ev": 0.009}
{"conformer": "3", "shape": "N3-C4-O5-C6 -78°; C4-O5-C6-C7 -78°; C4-C12-O13-C14 -97°; C12-O13-C14-F15 174°", "energy_above_the_lowest_ev": 0.056}
{"conformer": "4", "shape": "N3-C4-O5-C6 -177°; C4-O5-C6-C7 54°; C4-C12-O13-C14 -111°; C12-O13-C14-F15 53°", "energy_above_the_lowest_ev": 0.060}
{"conformer": "5", "shape": "N3-C4-O5-C6 -99°; C4-O5-C6-C7 67°; C4-C12-O13-C14 -96°; C12-O13-C14-F15 174°", "energy_above_the_lowest_ev": 0.086}

### O=C1N[C@@H](S)[C@H]1CCl

{"conformer": "1", "shape": "N3-C4-S5-H11 -179°; C4-C6-C7-Cl8 -76°", "energy_above_the_lowest_ev": 0.000}
{"conformer": "2", "shape": "N3-C4-S5-H11 45°; C4-C6-C7-Cl8 -80°", "energy_above_the_lowest_ev": 0.028}
{"conformer": "3", "shape": "N3-C4-S5-H11 55°; C4-C6-C7-Cl8 67°", "energy_above_the_lowest_ev": 0.030}
{"conformer": "4", "shape": "N3-C4-S5-H11 -80°; C4-C6-C7-Cl8 -81°", "energy_above_the_lowest_ev": 0.057}

### O=C1N[C@@H](S)[C@@H]1CF

{"conformer": "1", "shape": "N3-C4-S5-H11 56°; C4-C6-C7-F8 -46°", "energy_above_the_lowest_ev": 0.000}
{"conformer": "2", "shape": "N3-C4-S5-H11 57°; C4-C6-C7-F8 74°", "energy_above_the_lowest_ev": 0.030}
{"conformer": "3", "shape": "N3-C4-S5-H11 -87°; C4-C6-C7-F8 -46°", "energy_above_the_lowest_ev": 0.030}
{"conformer": "4", "shape": "N3-C4-S5-H11 -81°; C4-C6-C7-F8 74°", "energy_above_the_lowest_ev": 0.057}
{"conformer": "5", "shape": "N3-C4-S5-H11 -162°; C4-C6-C7-F8 -45°", "energy_above_the_lowest_ev": 0.057}

### O=C1N[C@@H](S)[C@@H]1c1ccc(Cl)cc1

{"conformer": "1", "shape": "N3-C4-S5-H16 57°; C4-C6-C7-C8 57°", "energy_above_the_lowest_ev": 0.000}
{"conformer": "2", "shape": "N3-C4-S5-H16 -85°; C4-C6-C7-C8 -133°", "energy_above_the_lowest_ev": 0.026}
{"conformer": "3", "shape": "N3-C4-S5-H16 -85°; C4-C6-C7-C8 121°", "energy_above_the_lowest_ev": 0.038}
{"conformer": "4", "shape": "N3-C4-S5-H16 -164°; C4-C6-C7-C8 -54°", "energy_above_the_lowest_ev": 0.057}
{"conformer": "5", "shape": "N3-C4-S5-H16 -164°; C4-C6-C7-C8 -130°", "energy_above_the_lowest_ev": 0.064}

### O=C1N[C@@H](S)[C@H]1c1ccc([N+](=O)[O-])cc1

{"conformer": "1", "shape": "N3-C4-S5-H18 62°; C4-C6-C7-C8 99°; C9-C10-N11-O12 179°", "energy_above_the_lowest_ev": 0.000}
{"conformer": "2", "shape": "N3-C4-S5-H18 -85°; C4-C6-C7-C8 95°; C9-C10-N11-O12 -180°", "energy_above_the_lowest_ev": 0.048}
{"conformer": "3", "shape": "N3-C4-S5-H18 -83°; C4-C6-C7-C8 106°; C9-C10-N11-O12 -180°", "energy_above_the_lowest_ev": 0.049}
{"conformer": "4", "shape": "N3-C4-S5-H18 -172°; C4-C6-C7-C8 -88°; C9-C10-N11-O12 0°", "energy_above_the_lowest_ev": 0.078}